**Calculated geometry (isolated molecules, Å, at the energy minimum)**

CP(C)CC(=N)c1ccc(Cl)cc1, C10H13ClNP:

Rotational constants (GHz): 1.508, 0.256, 0.231

26
CP(C)CC(=N)c1ccc(Cl)cc1 C10H13ClNP
C -0.442 0.427 3.220
P 0.376 1.241 1.797
C -0.060 2.989 2.151
C -0.914 0.929 0.493
C -0.939 -0.500 0.029
N -1.717 -1.313 0.639
C -0.063 -0.895 -1.109
C -0.495 -1.868 -2.012
C 0.308 -2.270 -3.071
C 1.561 -1.692 -3.224
Cl 2.571 -2.191 -4.537
C 2.012 -0.717 -2.346
C 1.193 -0.314 -1.298
H -0.489 -0.646 3.047
H -1.457 0.800 3.365
H 0.144 0.611 4.119
H -1.125 3.103 2.357
H 0.507 3.334 3.015
H 0.209 3.615 1.301
H -1.893 1.171 0.909
H -0.701 1.601 -0.340
H -1.615 -2.254 0.260
H -1.481 -2.301 -1.904
H -0.032 -3.014 -3.775
H 2.992 -0.282 -2.481
H 1.551 0.435 -0.605

CS(=O)(=O)C(=N)CC(=O)O, C4H7NO4S:

Rotational constants (GHz): 2.019, 0.830, 0.752

17
CS(=O)(=O)C(=N)CC(=O)O C4H7NO4S
C 0.518 0.725 1.985
S 1.394 0.584 0.462
O 1.140 1.749 -0.337
O 2.734 0.176 0.777
C 0.649 -0.824 -0.418
N 1.116 -1.987 -0.257
C -0.393 -0.518 -1.450
C -1.693 -0.027 -0.878
O -1.975 0.016 0.292
O -2.536 0.350 -1.850
H 1.014 1.536 2.515
H 0.625 -0.207 2.533
H -0.523 0.950 1.784
H 1.887 -1.973 0.414
H -0.587 -1.427 -2.018
H -0.020 0.241 -2.138
H -3.351 0.634 -1.416

CS(=O)(=O)C(=N)CS, C3H7NO2S2:

Rotational constants (GHz): 3.121, 0.822, 0.756

15
CS(=O)(=O)C(=N)CS C3H7NO2S2
C 1.872 -0.760 1.299
S 1.044 0.578 0.514
O 1.877 1.102 -0.530
O 0.518 1.461 1.514
C -0.365 -0.180 -0.294
N -0.550 -1.416 -0.121
C -1.160 0.814 -1.106
S -2.653 0.127 -1.848
H 2.196 -1.470 0.547
H 2.723 -0.298 1.796
H 1.203 -1.223 2.017
H -1.383 -1.711 -0.639
H -0.535 1.169 -1.926
H -1.396 1.680 -0.491
H -3.390 0.128 -0.731

CS(=O)(=O)C(=N)C[SiH3], C3H9NO2SSi:

Rotational constants (GHz): 2.361, 1.074, 0.930

17
CS(=O)(=O)C(=N)C[SiH3] C3H9NO2SSi
C 0.188 1.342 -2.318
S -0.467 1.047 -0.714
O -0.546 2.289 -0.001
O -1.638 0.221 -0.827
C 0.763 0.034 0.107
N 1.782 -0.279 -0.578
C 0.382 -0.341 1.499
Si -1.026 -1.612 1.627
H 1.114 1.899 -2.229
H -0.578 1.931 -2.819
H 0.345 0.394 -2.820
H 2.416 -0.864 -0.033
H 0.078 0.556 2.044
H 1.261 -0.756 1.994
H -0.927 -2.563 0.507
H -2.341 -0.961 1.664
H -0.805 -2.336 2.896

CS(=O)(=O)C(=N)Cc1ccccc1, C9H11NO2S:

Rotational constants (GHz): 1.366, 0.501, 0.459

24
CS(=O)(=O)C(=N)Cc1ccccc1 C9H11NO2S
C -1.698 1.245 -0.531
S -0.331 1.968 -1.386
O 0.403 2.794 -0.471
O -0.838 2.501 -2.620
C 0.750 0.579 -1.853
N 0.735 0.166 -3.047
C 1.672 0.046 -0.796
C 0.919 -0.581 0.352
C 0.902 0.016 1.609
C 0.158 -0.543 2.645
C -0.576 -1.703 2.428
C -0.558 -2.309 1.175
C 0.185 -1.750 0.143
H -2.164 0.508 -1.180
H -2.381 2.073 -0.347
H -1.360 0.804 0.401
H 0.061 0.705 -3.597
H 2.318 -0.683 -1.285
H 2.284 0.869 -0.428
H 1.455 0.932 1.770
H 0.150 -0.070 3.616
H -1.156 -2.136 3.231
H -1.123 -3.215 1.003
H 0.195 -2.217 -0.834

CS(=O)(=O)CC(=N)CF, C4H8FNO2S:

Rotational constants (GHz): 2.790, 0.836, 0.776

17
CS(=O)(=O)CC(=N)CF C4H8FNO2S
C -1.441 -1.600 0.758
S -0.371 -0.407 1.490
O 0.145 -0.943 2.714
O -1.037 0.865 1.485
C 0.995 -0.296 0.343
C 0.593 0.360 -0.947
N 0.161 -0.357 -1.901
C 0.720 1.858 -0.981
F 0.290 2.343 -2.196
H -1.693 -1.286 -0.250
H -0.941 -2.564 0.756
H -2.323 -1.626 1.393
H 1.365 -1.303 0.168
H 1.741 0.278 0.894
H -0.083 0.238 -2.694
H 0.115 2.295 -0.186
H 1.763 2.147 -0.845